**Acidities, computed (gas phase, 298.15 K, ±0.02 eV)**

**CC(=O)OCC(=O)CBr**

{"ion_formed": "CC(=O)O[CH-]C(=O)CBr", "atom": "C", "deprotonation_enthalpy_ev": 15.085}
{"ion_formed": "CC(=O)OCC(=O)[CH-]Br", "atom": "C", "deprotonation_enthalpy_ev": 15.290}
{"ion_formed": "[CH2-]C(=O)OCC(=O)CBr", "atom": "C", "deprotonation_enthalpy_ev": 15.426}

**CC(=O)OCC(=O)CC(C)(C)C**

{"ion_formed": "CC(=O)O[CH-]C(=O)CC(C)(C)C", "atom": "C", "deprotonation_enthalpy_ev": 15.412}
{"ion_formed": "CC(=O)OCC(=O)[CH-]C(C)(C)C", "atom": "C", "deprotonation_enthalpy_ev": 15.526}
{"ion_formed": "[CH2-]C(=O)OCC(=O)CC(C)(C)C", "atom": "C", "deprotonation_enthalpy_ev": 15.703}